Calculated conformers of C=C(C)C/N=C(/CB(O)O)OC (gas phase, atoms numbered as in the SMILES, hydrogens last, from a machine-learned potential, ±0.004 eV)

{"conformer": "1", "shape": "C1-C2-C4-N5 120°; C2-C4-N5-C6 -179°; N5-C6-C7-B8 -1°; C6-C7-B8-O9 0°; C7-B8-O9-H22 0°; hydrogen bond O9-H···N5 1.79 Å", "delta_e_ev": 0.000}
{"conformer": "2", "shape": "C1-C2-C4-N5 120°; C2-C4-N5-C6 -90°; N5-C6-C7-B8 -3°; C6-C7-B8-O9 -178°; C7-B8-O9-H22 0°; hydrogen bond O10-H···N5 1.80 Å", "delta_e_ev": 0.174}
{"conformer": "3", "shape": "C1-C2-C4-N5 -120°; C2-C4-N5-C6 91°; N5-C6-C7-B8 -94°; C6-C7-B8-O9 -34°; C7-B8-O9-H22 179°", "delta_e_ev": 0.370}